Conformers, calculated (isolated molecules, atoms numbered as in the SMILES, hydrogens last, ±0.1 kcal/mol)

**C#CCC[C@@H](O)[C@@H](O)c1ccc(C)cc1**

conformer: shape | energy above the lowest (kcal/mol)
1: C2-C3-C4-C5 -61°; C3-C4-C5-O6 77°; C4-C5-O6-H22 -47°; C4-C5-C7-O8 -61°; C5-C7-O8-H24 -48°; hydrogen bond O8-H···O6 2.22 Å | 0.00
2: C2-C3-C4-C5 180°; C3-C4-C5-O6 63°; C4-C5-O6-H22 175°; C4-C5-C7-O8 -176°; C5-C7-O8-H24 167° | 0.89
3: C2-C3-C4-C5 63°; C3-C4-C5-O6 63°; C4-C5-O6-H22 -176°; C4-C5-C7-O8 61°; C5-C7-O8-H24 172° | 1.02
4: C2-C3-C4-C5 -54°; C3-C4-C5-O6 180°; C4-C5-O6-H22 176°; C4-C5-C7-O8 -173°; C5-C7-O8-H24 168°; hydrogen bond O6-H···O8 2.18 Å | 1.51
5: C2-C3-C4-C5 -175°; C3-C4-C5-O6 173°; C4-C5-O6-H22 173°; C4-C5-C7-O8 -173°; C5-C7-O8-H24 167°; hydrogen bond O6-H···O8 2.16 Å | 2.12

**C#CCC[C@@H](O)[C@@H](O)c1ccccc1**

1: C2-C3-C4-C5 -62°; C3-C4-C5-O6 76°; C4-C5-O6-H21 -46°; C4-C5-C7-O8 -62°; C5-C7-O8-H23 -48°; hydrogen bond O8-H···O6 2.22 Å | 0.00
2: C2-C3-C4-C5 48°; C3-C4-C5-O6 47°; C4-C5-O6-H21 -76°; C4-C5-C7-O8 -66°; C5-C7-O8-H23 -49°; hydrogen bond O8-H···O6 2.19 Å | 0.74
3: C2-C3-C4-C5 66°; C3-C4-C5-O6 61°; C4-C5-O6-H21 76°; C4-C5-C7-O8 -63°; C5-C7-O8-H23 -168°; hydrogen bond O6-H···O8 2.26 Å | 0.99
4: C2-C3-C4-C5 -180°; C3-C4-C5-O6 63°; C4-C5-O6-H21 175°; C4-C5-C7-O8 -176°; C5-C7-O8-H23 168° | 1.09
5: C2-C3-C4-C5 -179°; C3-C4-C5-O6 58°; C4-C5-O6-H21 75°; C4-C5-C7-O8 -63°; C5-C7-O8-H23 -170° | 1.37